## Enthalpies of homolysis (calculated, isolated molecules, 298.15 K, ±0.6 kcal/mol)

### CC(=O)Oc1ccc2ccccc2n1

| bond | radicals formed | enthalpy of homolysis (kcal/mol) |
| --- | --- | --- |
| C-H | CC(=O)Oc1ccc2ccc[c]c2n1 + [H] | 115.1 |
| C-H | CC(=O)Oc1[c]cc2ccccc2n1 + [H] | 114.2 |
| C-H | CC(=O)Oc1ccc2c[c]ccc2n1 + [H] | 113.2 |
| C-H | CC(=O)Oc1c[c]c2ccccc2n1 + [H] | 113.1 |
| C-H | CC(=O)Oc1ccc2[c]cccc2n1 + [H] | 113.0 |
| C-H | CC(=O)Oc1ccc2cc[c]cc2n1 + [H] | 112.9 |
| C-H | [CH2]C(=O)Oc1ccc2ccccc2n1 + [H] | 98.6 |
| C-O | CC([O])=O + [c]1ccc2ccccc2n1 | 97.8 |
| C-C | [CH3] + O=[C]Oc1ccc2ccccc2n1 | 92.0 |
| C-O | C[C]=O + [O]c1ccc2ccccc2n1 | 80.2 |

### CC(C)C(N)c1cn(C(=O)N(C(=O)O)C(C)C)c(Cl)n1

| bond | radicals formed | enthalpy of homolysis (kcal/mol) |
| --- | --- | --- |
| C-H | CC(C)C(N)c1[c]n(C(=O)N(C(=O)O)C(C)C)c(Cl)n1 + [H] | 121.7 |
| O-H | CC(C)C(N)c1cn(C(=O)N(C([O])=O)C(C)C)c(Cl)n1 + [H] | 107.9 |
| C-O | CC(C)C(N)c1cn(C(=O)N([C]=O)C(C)C)c(Cl)n1 + [OH] | 105.4 |
| C-C | CC(C)[CH]N + CC(C)N(C(=O)O)C(=O)n1c[c]nc1Cl | 104.7 |
| C-H | [CH2]C(C)N(C(=O)O)C(=O)n1cc(C(N)C(C)C)nc1Cl + [H] | 102.6 |
| C-H | [CH2]C(C)C(N)c1cn(C(=O)N(C(=O)O)C(C)C)c(Cl)n1 + [H] | 101.5 |
| N-H | CC(C)C([NH])c1cn(C(=O)N(C(=O)O)C(C)C)c(Cl)n1 + [H] | 100.9 |
| C-H | C[C](C)C(N)c1cn(C(=O)N(C(=O)O)C(C)C)c(Cl)n1 + [H] | 98.0 |
| C-Cl | CC(C)C(N)c1cn(C(=O)N(C(=O)O)C(C)C)[c]n1 + [Cl] | 96.2 |
| C-H | C[C](C)N(C(=O)O)C(=O)n1cc(C(N)C(C)C)nc1Cl + [H] | 95.8 |
| C-N | CC(C)C(N)c1cn(C(=O)[N]C(=O)O)c(Cl)n1 + C[CH]C | 95.2 |
| C-N | CC(C)[N]C(=O)n1cc(C(N)C(C)C)nc1Cl + O=[C]O | 93.2 |
| C-N | CC(C)C(N)c1cn([C]=O)c(Cl)n1 + CC(C)[N]C(=O)O | 90.9 |
| C-C | [CH3] + C[CH]C(N)c1cn(C(=O)N(C(=O)O)C(C)C)c(Cl)n1 | 89.4 |
| C-C | C[CH]N(C(=O)O)C(=O)n1cc(C(N)C(C)C)nc1Cl + [CH3] | 89.2 |
| C-H | CC(C)[C](N)c1cn(C(=O)N(C(=O)O)C(C)C)c(Cl)n1 + [H] | 81.5 |
| C-N | CC(C)[CH]c1cn(C(=O)N(C(=O)O)C(C)C)c(Cl)n1 + [NH2] | 75.2 |
| C-N | CC(C)C(N)C1=C[N]C(Cl)=N1 + CC(C)N([C]=O)C(=O)O | 70.1 |
| C-C | C[CH]C + CC(C)N(C(=O)O)C(=O)n1cc([CH]N)nc1Cl | 68.9 |